Computed positions (Å), a relaxed molecule. Atoms in the order of the SMILES, hydrogens last

F1: at (1.060, 0.301, 1.754)
C2: at (0.627, 0.921, 0.576)
C3: at (-0.880, 0.793, 0.493)
C4: at (-1.108, -0.667, 0.071)
C5: at (0.193, -1.107, -0.645)
C6: at (1.126, 0.115, -0.603)
H7: at (0.992, 1.946, 0.610)
H8: at (-1.359, 1.058, 1.432)
H9: at (-1.236, 1.482, -0.277)
H10: at (-1.282, -1.286, 0.949)
H11: at (-1.982, -0.764, -0.570)
H12: at (0.648, -1.944, -0.120)
H13: at (0.009, -1.430, -1.669)
H14: at (2.179, -0.141, -0.498)
H15: at (1.014, 0.722, -1.502)

Bonds of each atom but hydrogen, with their lengths:
F1: C2 1.400
C2: F1 1.400, C3 1.515, C6 1.513, H7 1.089
C3: C2 1.515, C4 1.537, H8 1.087, H9 1.093
C4: C3 1.537, C5 1.549, H10 1.088, H11 1.088
C5: C4 1.549, C6 1.538, H12 1.088, H13 1.089
C6: C2 1.513, C5 1.538, H14 1.089, H15 1.091

SMILES: FC1CCCC1